## Dissociation curves (calculated, isolated molecules, molecules kept rigid in the shapes that they have in contact, zero with the same shapes far apart, ±0.004 eV)

### OCC1=CC1 and Clc1ccccc1, C···C

{"distance_angstrom": 3.06, "energy_ev": -0.103}
{"distance_angstrom": 3.26, "energy_ev": -0.199}
{"distance_angstrom": 3.46, "energy_ev": -0.221}
{"distance_angstrom": 3.66, "energy_ev": -0.209}
{"distance_angstrom": 3.86, "energy_ev": -0.182}
{"distance_angstrom": 4.16, "energy_ev": -0.140}
{"distance_angstrom": 4.46, "energy_ev": -0.103}
{"distance_angstrom": 4.96, "energy_ev": -0.061}
{"distance_angstrom": 5.46, "energy_ev": -0.036}
{"distance_angstrom": 6.46, "energy_ev": -0.014}
{"distance_angstrom": 7.46, "energy_ev": -0.006}
{"distance_angstrom": 9.46, "energy_ev": -0.001}

### CN and [H][H], N···H

{"distance_angstrom": 2.28, "energy_ev": -0.015}
{"distance_angstrom": 2.48, "energy_ev": -0.039}
{"distance_angstrom": 2.68, "energy_ev": -0.044}
{"distance_angstrom": 2.88, "energy_ev": -0.041}
{"distance_angstrom": 3.08, "energy_ev": -0.036}
{"distance_angstrom": 3.38, "energy_ev": -0.027}
{"distance_angstrom": 3.68, "energy_ev": -0.019}
{"distance_angstrom": 4.18, "energy_ev": -0.011}
{"distance_angstrom": 4.68, "energy_ev": -0.006}
{"distance_angstrom": 5.68, "energy_ev": -0.002}
{"distance_angstrom": 6.68, "energy_ev": -0.001}
{"distance_angstrom": 8.68, "energy_ev": 0.000}

### Nc1ccccc1 and Oc1ccccn1, N···H

{"distance_angstrom": 1.46, "energy_ev": -0.175}
{"distance_angstrom": 1.66, "energy_ev": -0.412}
{"distance_angstrom": 1.86, "energy_ev": -0.464}
{"distance_angstrom": 2.06, "energy_ev": -0.436}
{"distance_angstrom": 2.26, "energy_ev": -0.379}
{"distance_angstrom": 2.56, "energy_ev": -0.286}
{"distance_angstrom": 2.86, "energy_ev": -0.207}
{"distance_angstrom": 3.36, "energy_ev": -0.118}
{"distance_angstrom": 3.86, "energy_ev": -0.066}
{"distance_angstrom": 4.86, "energy_ev": -0.023}
{"distance_angstrom": 5.86, "energy_ev": -0.008}
{"distance_angstrom": 7.86, "energy_ev": -0.002}

### CC#C[C@@H](F)Cl and c1ccsc1, C···S

{"distance_angstrom": 3.34, "energy_ev": -0.110}
{"distance_angstrom": 3.54, "energy_ev": -0.173}
{"distance_angstrom": 3.74, "energy_ev": -0.187}
{"distance_angstrom": 3.94, "energy_ev": -0.178}
{"distance_angstrom": 4.14, "energy_ev": -0.160}
{"distance_angstrom": 4.44, "energy_ev": -0.128}
{"distance_angstrom": 4.74, "energy_ev": -0.098}
{"distance_angstrom": 5.24, "energy_ev": -0.062}
{"distance_angstrom": 5.74, "energy_ev": -0.039}
{"distance_angstrom": 6.74, "energy_ev": -0.017}
{"distance_angstrom": 7.74, "energy_ev": -0.009}
{"distance_angstrom": 9.74, "energy_ev": -0.003}